Conformers, computed (isolated molecules, atoms numbered as in the SMILES, hydrogens last, ±0.004 eV)

**CC(=O)Oc1ccc([SiH3])cc1**

conformer	shape	relative energy (eV)
1	C1-C2-O4-C5 179°; C2-O4-C5-C6 -65°	0.000
2	C1-C2-O4-C5 -2°; C2-O4-C5-C6 -90°	0.169

**OC(O)(O)CC(F)(F)F**

conformer	shape	relative energy (eV)
1	H10-O1-C2-O3 65°; O1-C2-O3-H11 61°; O1-C2-O4-H12 130°; O1-C2-C5-C6 -54°; C2-C5-C6-F7 -47°	0.000
2	H10-O1-C2-O3 60°; O1-C2-O3-H11 171°; O1-C2-O4-H12 -174°; O1-C2-C5-C6 -180°; C2-C5-C6-F7 61°	0.116

**FC(F)(F)CO[SiH2]S**

conformer	shape	relative energy (eV)
1	F1-C2-C5-O6 59°; C2-C5-O6-Si7 78°; C5-O6-Si7-S8 33°; O6-Si7-S8-H13 -85°	0.000
2	F1-C2-C5-O6 -178°; C2-C5-O6-Si7 -91°; C5-O6-Si7-S8 -46°; O6-Si7-S8-H13 -68°	0.002
3	F1-C2-C5-O6 -179°; C2-C5-O6-Si7 -168°; C5-O6-Si7-S8 55°; O6-Si7-S8-H13 68°	0.006
4	F1-C2-C5-O6 -179°; C2-C5-O6-Si7 -87°; C5-O6-Si7-S8 105°; O6-Si7-S8-H13 -72°	0.033
5	F1-C2-C5-O6 179°; C2-C5-O6-Si7 -85°; C5-O6-Si7-S8 -146°; O6-Si7-S8-H13 66°	0.061

**C=C(Br)/C=C/Oc1ccccc1**

conformer	shape	relative energy (eV)
1	C1-C2-C4-C5 -178°; C4-C5-O6-C7 157°; C5-O6-C7-C8 -31°	0.000
2	C1-C2-C4-C5 180°; C4-C5-O6-C7 -1°; C5-O6-C7-C8 -90°	0.027
3	C1-C2-C4-C5 42°; C4-C5-O6-C7 -154°; C5-O6-C7-C8 30°	0.105
4	C1-C2-C4-C5 43°; C4-C5-O6-C7 2°; C5-O6-C7-C8 91°	0.123
5	C1-C2-C4-C5 -42°; C4-C5-O6-C7 -3°; C5-O6-C7-C8 -81°	0.125